Computed reaction energies (gas phase, 298.15 K, ±0.7 kcal/mol):

reaction: type | reaction enthalpy (kcal/mol) | ΔG (kcal/mol)
- NCc1ccccc1CO + O[N+](=O)[O-] (nitric acid) → NCc1cccc([N+](=O)[O-])c1CO + O (water): nitration of the aromatic ring with nitric acid | -26.0 | -24.5
- NCc1ccccc1CO + ClCl (chlorine) → NC(Cl)c1ccccc1CO + Cl (hydrogen chloride): chlorination of a saturated carbon | -32.0 | -31.4